Calculated effects of one substituent (isolated molecules, 298.15 K, ±0.02 eV)

Bond dissociation enthalpy:

substituent: molecule; product; bond dissociation enthalpy (eV)
- H: CC=C=Cc1ccc(C)cc1; C[C]=C=Cc1ccc(C)cc1 + [H]; 3.512
- vinyl: C=CCC=C=Cc1ccc(C)cc1; C=CC[C]=C=Cc1ccc(C)cc1 + [H]; 3.530
- fluoromethyl: Cc1ccc(C=C=CCCF)cc1; Cc1ccc(C=C=[C]CCF)cc1 + [H]; 3.544
- 2-furyl: Cc1ccc(C=C=CCc2ccco2)cc1; Cc1ccc(C=C=[C]Cc2ccco2)cc1 + [H]; 3.564
- formyl: Cc1ccc(C=C=CCC=O)cc1; Cc1ccc(C=C=[C]CC=O)cc1 + [H]; 3.579
- amino: Cc1ccc(C=C=CCN)cc1; Cc1ccc(C=C=[C]CN)cc1 + [H]; 3.593
- fluoro: Cc1ccc(C=C=CCF)cc1; Cc1ccc(C=C=[C]CF)cc1 + [H]; 3.655

Hydrolysis of the C(=O)-N bond with O:

- tert-butyl: CN(CF)C(=O)CC(C)(C)C; CC(C)(C)CC(=O)O + CNCF; 0.068
- acetoxy: CC(=O)OCC(=O)N(C)CF; CC(=O)OCC(=O)O + CNCF; 0.079
- ethyl: CCCC(=O)N(C)CF; CCCC(=O)O + CNCF; 0.082
- methyl: CCC(=O)N(C)CF; CCC(=O)O + CNCF; 0.083
- isopropyl: CC(C)CC(=O)N(C)CF; CC(C)CC(=O)O + CNCF; 0.083
- cyclopropyl: CN(CF)C(=O)CC1CC1; CNCF + O=C(O)CC1CC1; 0.083
- vinyl: C=CCC(=O)N(C)CF; C=CCC(=O)O + CNCF; 0.086
- H: CC(=O)N(C)CF; CC(=O)O + CNCF; 0.090
- aminomethyl: CN(CF)C(=O)CCN; CNCF + NCCC(=O)O; 0.092
- amino: CN(CF)C(=O)CN; CNCF + NCC(=O)O; 0.092
- methoxycarbonyl: COC(=O)CC(=O)N(C)CF; CNCF + COC(=O)CC(=O)O; 0.110
- benzyl: CN(CF)C(=O)CCc1ccccc1; CNCF + O=C(O)CCc1ccccc1; 0.112
- trifluoromethyl: CN(CF)C(=O)CC(F)(F)F; CNCF + O=C(O)CC(F)(F)F; 0.115
- 2-furyl: CN(CF)C(=O)Cc1ccco1; CNCF + O=C(O)Cc1ccco1; 0.120
- dimethylamino: CN(C)CC(=O)N(C)CF; CN(C)CC(=O)O + CNCF; 0.121
- formyl: CN(CF)C(=O)CC=O; CNCF + O=CCC(=O)O; 0.121
- fluoro: CN(CF)C(=O)CF; CNCF + O=C(O)CF; 0.126
- hydroxymethyl: CN(CF)C(=O)CCO; CNCF + O=C(O)CCO; 0.126
- nitro: CN(CF)C(=O)C[N+](=O)[O-]; CNCF + O=C(O)C[N+](=O)[O-]; 0.136
- methoxy: COCC(=O)N(C)CF; CNCF + COCC(=O)O; 0.139
- phenyl: CN(CF)C(=O)Cc1ccccc1; CNCF + O=C(O)Cc1ccccc1; 0.147
- mercapto: CN(CF)C(=O)CS; CNCF + O=C(O)CS; 0.148
- 4-methylphenyl: Cc1ccc(CC(=O)N(C)CF)cc1; CNCF + Cc1ccc(CC(=O)O)cc1; 0.148
- hydroxy: CN(CF)C(=O)CO; CNCF + O=C(O)CO; 0.150
- propynyl: CC#CCC(=O)N(C)CF; CC#CCC(=O)O + CNCF; 0.154
- ethynyl: C#CCC(=O)N(C)CF; C#CCC(=O)O + CNCF; 0.157
- methylthio: CSCC(=O)N(C)CF; CNCF + CSCC(=O)O; 0.159
- chloro: CN(CF)C(=O)CCl; CNCF + O=C(O)CCl; 0.163
- acetyl: CC(=O)CC(=O)N(C)CF; CC(=O)CC(=O)O + CNCF; 0.168
- cyano: CN(CF)C(=O)CC#N; CNCF + N#CCC(=O)O; 0.170
- carboxy: CN(CF)C(=O)CC(=O)O; CNCF + O=C(O)CC(=O)O; 0.171
- bromo: CN(CF)C(=O)CBr; CNCF + O=C(O)CBr; 0.193
- methylsulfonyl: CN(CF)C(=O)CS(C)(=O)=O; CNCF + CS(=O)(=O)CC(=O)O; 0.228

Loss of water:

substituent: molecule; product; reaction enthalpy (eV)
- H: COC(O)C[N+](=O)[O-]; COC=C[N+](=O)[O-] + O; 0.649
- dimethylamino: COC(O)(C[N+](=O)[O-])N(C)C; COC(=C[N+](=O)[O-])N(C)C + O; 0.659
- mercapto: COC(O)(S)C[N+](=O)[O-]; COC(S)=C[N+](=O)[O-] + O; 0.677
- ethynyl: C#CC(O)(C[N+](=O)[O-])OC; C#CC(=C[N+](=O)[O-])OC + O; 0.702
- 4-fluorophenyl: COC(O)(C[N+](=O)[O-])c1ccc(F)cc1; COC(=C[N+](=O)[O-])c1ccc(F)cc1 + O; 0.836
- 4-(trifluoromethyl)phenyl: COC(O)(C[N+](=O)[O-])c1ccc(C(F)(F)F)cc1; COC(=C[N+](=O)[O-])c1ccc(C(F)(F)F)cc1 + O; 0.842
- trifluoromethoxy: COC(O)(C[N+](=O)[O-])OC(F)(F)F; COC(=C[N+](=O)[O-])OC(F)(F)F + O; 1.141